Calculated reaction energies (isolated molecules, 298.15 K, ±0.02 to 0.05 eV)

reaction	ΔH (eV)	ΔG (eV)
C1CCNCSCC1 + OO ⇌ O=S1CCCCCNC1 + O	-2.187	-2.136
C1CCNCSCC1 + ClCl ⇌ ClC1CCCCSCN1 + Cl	-1.554	-1.528
C1CCNCSCC1 + ClCl ⇌ ClC1NCCCCCS1 + Cl	-1.435	-1.416
C1CCNOCC1 + ClCl ⇌ ClC1CCCCON1 + Cl	-1.446	-1.424
C1CCNOCC1 + ClCl ⇌ ClC1CCCONC1 + Cl	-1.340	-1.311
C1CCOC(OC2CCNC2)CC1 + ClCl ⇌ ClC1CC(OC2CCCCCO2)CN1 + Cl	-1.593	-1.543
C1CCOC(OC2CCNC2)CC1 + ClCl ⇌ ClC1CCCCOC1OC1CCNC1 + Cl	-1.232	-1.206
C1CCOOCC1 + ClCl ⇌ ClC1CCCCOO1 + Cl	-1.424	-1.396
C1CCOOCC1 + ClCl ⇌ ClC1CCOOCC1 + Cl	-1.341	-1.320
C1CCOSCC1 + ClCl ⇌ ClC1CCCCOS1 + Cl	-1.286	-1.258
C1CCOSCC1 + ClCl ⇌ ClC1CCCCSO1 + Cl	-1.417	-1.380
C1CCSCNC1 + OO ⇌ O=S1CCCCNC1 + O	-2.316	-2.249
C1CCSCNC1 + ClCl ⇌ ClC1CCNCSC1 + Cl	-1.430	-1.395
C1CCSCNC1 + ClCl ⇌ ClC1CCSCNC1 + Cl	-1.418	-1.386
C1CCSCSCC1 + OO ⇌ O=S1CCCCCSC1 + O	-2.185	-2.106
C1CCSCSCC1 + ClCl ⇌ ClC1CCCCSCS1 + Cl	-1.297	-1.258
C1CCSCSCC1 + ClCl ⇌ ClC1CCSCSCC1 + Cl	-1.347	-1.320
C1CCSSCC1 + ClCl ⇌ ClC1CCSSCC1 + Cl	-1.322	-1.301
C1CCSSCC1 + ClCl ⇌ ClC1CCCSSC1 + Cl	-1.271	-1.256
C1CCSSCC1 + [H][H] ⇌ SCCCCCS	-0.396	-0.142
C1CCSc2nn[nH]c2CC1 + OO ⇌ O=S1CCCCCc2[nH]nnc21 + O	-2.105	-2.038
C1CCSc2nn[nH]c2CC1 + ClCl ⇌ ClC1CCCSc2nn[nH]c2C1 + Cl	-1.388	-1.358
C1CCSc2nn[nH]c2CC1 + ClCl ⇌ ClC1CCCCSc2nn[nH]c21 + Cl	-1.248	-1.226
C1CCc2nn[nH]c2CC1 + ClCl ⇌ ClC1CCCc2nn[nH]c2C1 + Cl	-1.346	-1.323
C1CCc2nn[nH]c2CC1 + ClCl ⇌ ClC1CCc2nn[nH]c2CC1 + Cl	-1.367	-1.332
C1CCc2nnc(CNC3CC4SCCC4CN3)nc2CC1 + C ⇌ CNC1CC2SCCC2CN1 + Cc1nnc2c(n1)CCCCC2	0.179	-0.018
C1CCc2nnc(CNC3CC4SCCC4CN3)nc2CC1 + ClCl ⇌ ClC12CC(NCc3nnc4c(n3)CCCCC4)NCC1CCS2 + Cl	-1.204	-1.167
C1CCc2nnc(CNC3CC4SCCC4CN3)nc2CC1 + ClCl ⇌ ClC1CC2CNC(NCc3nnc4c(n3)CCCCC4)CC2S1 + Cl	-1.223	-1.204
C1CCc2nnc(CNC3CC4SCCC4CN3)nc2CC1 + OO ⇌ O=S1CCC2CNC(NCc3nnc4c(n3)CCCCC4)CC21 + O	-2.168	-2.127